Geometry and vibrations (calculated, isolated molecules, Å, at the energy minimum)

C=CCC(=N)c1ccco1, C8H9NO

Frequencies (harmonic, cm-1): 44, 67, 92, 152, 196, 245, 364, 394, 504, 572, 588, 604, 669, 747, 760, 831, 888, 899, 910, 929, 936, 944, 971, 1023, 1030, 1051, 1109, 1141, 1191, 1237, 1249, 1261, 1309, 1323, 1396, 1442, 1458, 1478, 1524, 1607, 1668, 1693, 3050, 3107, 3140, 3159, 3236, 3263, 3274, 3292, 3451
Zero-point energy: 96.5 kcal/mol
Entropy at 298.15 K (vibrations below 60 cm^-1 counted as 60): 401.2 J/(mol K)
Rotational constants (GHz): 2.259, 1.002, 0.738

19
C=CCC(=N)c1ccco1
C -0.5304 0.0691 1.2436
C 1.0726 1.8435 0.5320
H 1.6111 -0.0955 1.2420
H 2.2319 2.8563 -0.9057
H 0.9067 0.9671 2.4704
H 1.0796 -0.7822 -1.1372
C -0.7537 -0.7176 0.0324
C 2.1087 1.9749 -0.2936
H 2.8665 1.2054 -0.3709
H -0.4553 -2.3012 -2.8252
C 0.8453 0.6597 1.4269
C -1.9784 -1.9174 -1.3231
C -0.7507 -1.8505 -1.8950
H 0.3304 2.6315 0.5942
H -2.3047 -0.1490 1.8561
O -2.0025 -1.2354 -0.1515
N -1.4275 0.2955 2.1258
H -2.9001 -2.3882 -1.6101
C 0.0504 -1.0661 -1.0110

C=CCCC(=N)C(N)=O, C6H10N2O

Frequencies (harmonic, cm-1): 23, 48, 71, 104, 188, 277, 310, 331, 403, 426, 470, 534, 552, 645, 660, 731, 772, 855, 918, 937, 942, 994, 1017, 1034, 1059, 1101, 1143, 1225, 1243, 1306, 1324, 1346, 1367, 1453, 1461, 1477, 1500, 1599, 1687, 1695, 1764, 3047, 3049, 3104, 3117, 3136, 3146, 3237, 3460, 3593, 3743
Zero-point energy: 99.5 kcal/mol
Entropy at 298.15 K (vibrations below 60 cm^-1 counted as 60): 412.4 J/(mol K)
Rotational constants (GHz): 2.392, 1.092, 1.035

19
C=CCCC(=N)C(N)=O
C 0.6891 -0.2905 -1.8199
H 0.5060 -1.8753 1.7311
H -1.0721 0.6331 2.4949
H -1.2008 -1.3005 0.0920
C -1.1329 0.8000 -0.3970
C 0.3089 0.7711 -0.8032
O -0.1587 -0.9952 -2.3405
H 0.6641 -0.8696 3.2737
C 0.1832 -1.0260 2.3191
H -1.7523 0.7099 -1.2879
H -2.5502 -0.3616 0.7134
H 0.8874 2.1876 0.3122
N 2.0103 -0.3706 -2.0650
H 2.6228 0.2901 -1.6208
C -1.4692 -0.3554 0.5633
C -0.7754 -0.2118 1.8806
H -1.3437 1.7570 0.0837
N 1.2440 1.5188 -0.3682
H 2.3392 -1.0113 -2.7615

C=CCCC(=N)CC=C, C8H13N

Frequencies (harmonic, cm-1): 38, 67, 86, 94, 115, 208, 246, 326, 391, 421, 450, 496, 575, 644, 660, 776, 854, 886, 930, 938, 939, 957, 972, 989, 1017, 1026, 1048, 1094, 1136, 1152, 1232, 1235, 1248, 1305, 1321, 1324, 1348, 1364, 1410, 1456, 1460, 1472, 1479, 1498, 1684, 1695, 1700, 3032, 3039, 3046, 3079, 3091, 3105, 3137, 3139, 3144, 3150, 3234, 3235, 3430
Zero-point energy: 121.0 kcal/mol
Entropy at 298.15 K (vibrations below 60 cm^-1 counted as 60): 421.0 J/(mol K)
Rotational constants (GHz): 1.932, 1.154, 0.928

22
C=CCCC(=N)CC=C
H 1.3502 -1.6056 1.2295
H -2.1384 1.3768 1.3197
C -0.3759 -0.2427 -1.4737
C -0.8788 -0.1326 2.0757
H 0.1503 2.4655 -1.5193
C 0.1755 -1.2670 -0.5107
C -2.0521 0.4769 1.9156
C 0.7069 0.5369 -2.1590
H 1.9751 -0.3525 0.1608
H 1.1108 0.6069 2.2454
H -2.9533 0.0988 2.3755
H -1.0330 0.4427 -0.9338
C 0.8426 1.8602 -2.0909
H -0.9782 -0.7851 -2.2016
H -0.8299 -1.0358 2.6762
H 1.4148 -0.0403 -2.7446
N -0.1259 -2.4919 -0.6977
C 0.4052 0.3272 1.4600
H 1.6385 2.3733 -2.6110
C 1.0623 -0.7609 0.6006
H 0.2281 1.2220 0.8618
H 0.3052 -3.0727 0.0216

C=CCCC(C)=N, C6H11N

Frequencies (harmonic, cm-1): 49, 101, 138, 153, 171, 274, 389, 463, 535, 559, 577, 752, 870, 870, 927, 929, 986, 1028, 1030, 1047, 1083, 1120, 1143, 1205, 1279, 1320, 1331, 1378, 1411, 1442, 1458, 1477, 1482, 1484, 1492, 1692, 1707, 3018, 3036, 3048, 3049, 3081, 3106, 3131, 3145, 3156, 3239, 3445
Zero-point energy: 99.8 kcal/mol
Entropy at 298.15 K (vibrations below 60 cm^-1 counted as 60): 376.3 J/(mol K)
Rotational constants (GHz): 6.202, 1.298, 1.094

18
C=CCCC(C)=N
C -2.6448 1.0359 -0.6744
H -2.5092 -0.0010 -0.9486
C -0.0326 -0.1779 -0.0750
H 3.0466 -0.3205 1.0449
C -0.3061 1.2735 0.2631
H 0.4352 1.9061 -0.2292
H -0.1691 -0.3555 -1.1462
H 2.6501 -2.3642 0.2800
H -0.7588 -0.8287 0.4222
H -3.6069 1.4770 -0.8900
H -0.1380 1.4321 1.3300
H -1.8877 2.7864 0.1516
C 1.6383 -2.0930 -0.0136
C 1.3455 -0.6516 0.3025
H 1.5182 -2.2796 -1.0813
H 0.9340 -2.7434 0.5064
C -1.6802 1.7507 -0.0953
N 2.1654 0.1539 0.8531

CC#CC(=N)CB(O)O, C5H8BNO2

Frequencies (harmonic, cm-1): 5, 32, 75, 84, 148, 236, 286, 345, 351, 371, 407, 503, 558, 573, 610, 769, 803, 833, 892, 936, 977, 1035, 1053, 1058, 1149, 1166, 1190, 1274, 1378, 1419, 1420, 1443, 1464, 1488, 1490, 1646, 2296, 3034, 3052, 3066, 3128, 3131, 3492, 3537, 3856
Zero-point energy: 83.0 kcal/mol
Entropy at 298.15 K (vibrations below 60 cm^-1 counted as 60): 421.7 J/(mol K)
Rotational constants (GHz): 4.340, 0.655, 0.573

17
CC#CC(=N)CB(O)O
H 0.8257 4.2178 0.1434
H 0.2854 3.9424 -1.5125
C 0.0270 3.7984 -0.4654
O 1.3193 -3.4898 -0.6222
H 0.5380 -0.9460 -1.3686
H -0.8884 4.3477 -0.2564
C 0.5613 -1.1225 -0.2893
H -1.9453 0.1018 1.4691
O -0.5401 -3.2110 0.7915
H -1.0986 -2.4894 1.1359
C -0.1418 2.3808 -0.1713
B 0.4110 -2.6777 -0.0059
H 1.5643 -0.7990 0.0048
N -1.3623 -0.6514 1.1153
C -0.2851 1.2070 0.0779
H 1.1623 -4.4104 -0.4020
C -0.4326 -0.1985 0.3559

CC#CC(=N)CC(C)(C)C, C9H15N

Frequencies (harmonic, cm-1): 20, 25, 58, 119, 133, 195, 229, 262, 280, 284, 312, 329, 362, 387, 393, 428, 438, 574, 617, 728, 777, 908, 933, 947, 954, 955, 964, 1007, 1053, 1058, 1059, 1070, 1161, 1199, 1240, 1280, 1318, 1341, 1401, 1404, 1408, 1419, 1433, 1478, 1485, 1488, 1489, 1491, 1491, 1511, 1514, 1521, 1639, 2292, 3022, 3026, 3032, 3040, 3050, 3097, 3098, 3102, 3103, 3107, 3112, 3120, 3124, 3128, 3454
Zero-point energy: 137.9 kcal/mol
Entropy at 298.15 K (vibrations below 60 cm^-1 counted as 60): 457.5 J/(mol K)
Rotational constants (GHz): 2.049, 0.752, 0.634

25
CC#CC(=N)CC(C)(C)C
H 3.1503 0.2019 0.4773
H 2.5240 1.8241 0.1552
C 1.2781 0.2155 -0.5962
C -3.6500 -1.6982 1.1884
H -3.2749 -2.6733 0.8834
H -1.2240 2.0930 2.1605
H 2.2049 1.2186 -2.2832
N -0.6007 2.1705 1.3582
H -4.5455 -1.4814 0.6089
H 2.8624 -0.3847 -1.9434
H -3.9275 -1.7487 2.2392
C -2.6399 -0.6702 0.9677
H 1.7992 0.8414 1.4214
C -0.8037 1.1957 0.5511
H -0.6157 0.6987 -1.5079
C 1.9461 0.2064 -1.9695
H 0.3188 2.1067 -0.9753
H 1.2856 -0.2253 -2.7232
H 0.2055 -1.6506 -0.8989
C -1.7986 0.1788 0.7867
C 0.0141 1.0943 -0.7080
C 0.9259 -1.2174 -0.2031
H 1.8247 -1.8360 -0.2147
C 2.2433 0.8062 0.4277
H 0.4974 -1.2661 0.7976